**Effects of one substituent, computed (gas phase, 298.15 K, ±2 kJ/mol)**

Bond dissociation enthalpy

substituent	molecule	product	bond dissociation enthalpy (kJ/mol)
acetamido	COCCCCCNC(C)=O	COCC[CH]CCNC(C)=O + [H]	404.3
acetyl	COCCCCCC(C)=O	COCC[CH]CCC(C)=O + [H]	407.3
bromo	COCCCCCBr	COCC[CH]CCBr + [H]	412.1
carbamoyl	COCCCCCC(N)=O	COCC[CH]CCC(N)=O + [H]	414.7
trifluoromethyl	COCCCCCC(F)(F)F	COCC[CH]CCC(F)(F)F + [H]	415.8

substituent	molecule	product	bond dissociation enthalpy (kJ/mol)
hydroxy	O=C(NC(O)Cc1ccccc1)c1ccccc1	O=C(NC(O)Cc1ccccc1)c1c[c]ccc1 + [H]	470.7
methyl	CC(Cc1ccccc1)NC(=O)c1ccccc1	CC(Cc1ccccc1)NC(=O)c1c[c]ccc1 + [H]	471.4
amino	NC(Cc1ccccc1)NC(=O)c1ccccc1	NC(Cc1ccccc1)NC(=O)c1c[c]ccc1 + [H]	471.4
mercapto	O=C(NC(S)Cc1ccccc1)c1ccccc1	O=C(NC(S)Cc1ccccc1)c1c[c]ccc1 + [H]	472.0
chloro	O=C(NC(Cl)Cc1ccccc1)c1ccccc1	O=C(NC(Cl)Cc1ccccc1)c1c[c]ccc1 + [H]	472.4

Loss of hydrogen from the alcohol

substituent	molecule	product	reaction enthalpy (kJ/mol)
silyl	NC(O)([SiH3])CO	NC(O)([SiH3])C=O + [H][H]	71.5
methylthio	CSC(N)(O)CO	CSC(N)(O)C=O + [H][H]	77.1
methyl	CC(N)(O)CO	CC(N)(O)C=O + [H][H]	81.2
aminomethyl	NCC(N)(O)CO	NCC(N)(O)C=O + [H][H]	87.5
acetoxy	CC(=O)OC(N)(O)CO	CC(=O)OC(N)(O)C=O + [H][H]	95.9